## Proton affinities (calculated, isolated molecules, 298.15 K, ±0.02 eV)

### Fc1nccc(S)n1

ion formed: atom, proton affinity (eV)
Fc1nc(S)cc[nH+]1: N, 9.047
Fc1nccc(S)[nH+]1: N, 8.784
Fc1nccc([SH2+])n1: S, 7.460

### C=CCC(C)CC#N

C=CCC(C)CC#[NH+]: N, 8.396